Calculated conformers (isolated molecules, atoms numbered as in the SMILES, hydrogens last, machine-learned potential, ±0.1 kcal/mol)

CC#CC/N=C\P(C)C

conformer: shape | relative energy (kcal/mol)
1: C3-C4-N5-C6 104°; N5-C6-P7-C8 -75° | 0.00
2: C3-C4-N5-C6 105°; N5-C6-P7-C8 -177° | 0.02
3: C3-C4-N5-C6 -143°; N5-C6-P7-C8 -175° | 1.04
4: C3-C4-N5-C6 124°; N5-C6-P7-C8 107° | 1.41

CC(=O)O/N=C\C=C/O

1: C1-C2-O4-N5 0°; C2-O4-N5-C6 180°; N5-C6-C7-C8 -180°; C7-C8-O9-H16 180° | 0.00
2: C1-C2-O4-N5 0°; C2-O4-N5-C6 -180°; N5-C6-C7-C8 180°; C7-C8-O9-H16 1° | 0.89
3: C1-C2-O4-N5 180°; C2-O4-N5-C6 -180°; N5-C6-C7-C8 -180°; C7-C8-O9-H16 180° | 1.15

CC#CC/N=C(\Cc1ccc(N)cc1)OC

1: C3-C4-N5-C6 77°; N5-C6-C7-C8 80°; C6-C7-C8-C9 53°; C10-C11-N12-H26 -156°; N5-C6-O15-C16 -1° | 0.00
2: C3-C4-N5-C6 -77°; N5-C6-C7-C8 -81°; C6-C7-C8-C9 -54°; C10-C11-N12-H26 27°; N5-C6-O15-C16 1° | 0.00
3: C3-C4-N5-C6 75°; N5-C6-C7-C8 85°; C6-C7-C8-C9 61°; C10-C11-N12-H26 156°; N5-C6-O15-C16 -2° | 0.08
4: C3-C4-N5-C6 -62°; N5-C6-C7-C8 105°; C6-C7-C8-C9 -9°; C10-C11-N12-H26 155°; N5-C6-O15-C16 -2° | 0.37

C=Cc1cc(F)ccc1N

1: C1-C2-C3-C4 35°; C8-C9-N10-H17 -143° | 0.00
2: C1-C2-C3-C4 -35°; C8-C9-N10-H17 -32° | 0.99

N#Cc1cccc(CN)n1

1: C6-C7-C8-N9 21°; C7-C8-N9-H16 -167° | 0.00
2: C6-C7-C8-N9 -180°; C7-C8-N9-H16 58° | 0.52
3: C6-C7-C8-N9 64°; C7-C8-N9-H16 -70° | 2.97

C#CC/C=N\C(=O)COC(C)=O

1: C2-C3-C4-N5 -153°; C4-N5-C6-O7 -71°; N5-C6-C8-O9 -171°; C6-C8-O9-C10 68°; C8-O9-C10-C11 -175° | 0.00
2: C2-C3-C4-N5 140°; C4-N5-C6-O7 -73°; N5-C6-C8-O9 -166°; C6-C8-O9-C10 66°; C8-O9-C10-C11 -175° | 0.61
3: C2-C3-C4-N5 149°; C4-N5-C6-O7 63°; N5-C6-C8-O9 23°; C6-C8-O9-C10 67°; C8-O9-C10-C11 180° | 0.84